Reaction thermochemistry, calculated (gas phase, 298.15 K, ±3 kJ/mol):

reaction	type	ΔH (kJ/mol)
O=CCCCBr + hydrogen cyanide (C#N) ⇌ N#CC(O)CCCBr	addition of hydrogen cyanide to the carbonyl group	-51.2
O=CCCCBr + methane (C) ⇌ formaldehyde (C=O) + CCCCBr	exchange of groups with methane	48.0
O=CCCCC(F)F + methanol (CO) ⇌ COC(O)CCCC(F)F	addition of methanol to the carbonyl group	-46.0
O=CCCCC(F)F + hydrogen ([H][H]) ⇌ OCCCCC(F)F	hydrogenation of the C=O bond	-68.7
O=CCCCC1CO1 + hydrogen cyanide (C#N) ⇌ N#CC(O)CCCC1CO1	addition of hydrogen cyanide to the carbonyl group	-62.5
O=CCCCC1CO1 + hydroxylamine (NO) ⇌ ON=CCCCC1CO1 + water (O)	oxime formation	-50.0
O=CCCCCCO + chlorine (ClCl) ⇌ O=CCCC(Cl)CCO + hydrogen chloride (Cl)	chlorination of a saturated carbon	-141.4
O=CCCCCCO + chlorine (ClCl) ⇌ O=CC(Cl)CCCCO + hydrogen chloride (Cl)	chlorination of a saturated carbon	-121.3